Computed enthalpies of isomers (gas phase, 298.15 K, from a machine-learned potential, ±0.3 kcal/mol)

**C16H29N3O2**

isomer: enthalpy above the lowest of these (kcal/mol)
C1C[C@@H]2CC[C@@H](CO[C@@H]3CO[C@@H]4CCN[C@H]4C3)CN[C@H]2N1: 4.4
C1C[C@@H]2CC[C@@H](CO[C@@H]3CO[C@H]4CCN[C@@H]4C3)CN[C@@H]2N1: 2.7
C1C[C@@H]2CC[C@@H](CO[C@H]3CO[C@@H]4CCN[C@@H]4C3)CN[C@@H]2N1: 0.0

**C12H13FO2S**

Fc1ccc(CO[C@@H]2C[C@@H]3O[C@@H]3CS2)cc1: 0.4
Fc1ccc(CO[C@@H]2C[C@H]3O[C@H]3CS2)cc1: 0.0

**C12H11FO2**

C=C(/C=C\c1ccc(F)cc1)CC(=O)O: 4.6
C=C(/C=C/c1ccc(F)cc1)CC(=O)O: 0.0